**Binding of pairs of molecules, computed (gas phase, best geometry found, against the relaxed molecules far apart, ±0.1 kcal/mol)**

pair: binding energy (kcal/mol)
- OC/C=C/[SiH3] with CC=O: 7.1
- C=C=CCl with C#N: 4.0
- C=NC[S@@](C)=O with C#C: 5.0
- OC[C@@H]1C[N@@]1Cl with Oc1ccccc1: 10.2
- BCC=O with c1cc[nH]c1: 12.0
- CC[C@@H]1CS1 with CNC(C)=O: 5.3
- ClC/C=C/CCl with O: 4.5
- c1cnc[nH]1 with CC#N: 6.8
- CSCOC=O with c1cnc[nH]1: 6.7
- CS with [H][H]: 0.7
- C1CCOC1 with O=c1cccc[nH]1: 11.4
- CSC=N with CS: 4.3

20
OC/C=C/[SiH3] and CC=O, binding energy 7.1 kcal/mol
O 1.2824 -1.9704 0.6716
C 1.0908 -2.0021 -0.7217
C 0.8852 -0.6506 -1.3443
C 0.9836 0.5142 -0.6928
Si 0.6911 2.1407 -1.5156
H 0.4076 -1.8720 1.0660
H 1.9794 -2.4610 -1.1599
H 0.2419 -2.6410 -0.9866
H 0.6416 -0.6656 -2.4039
H 1.2491 0.4602 0.3591
H 0.3447 1.9113 -2.9324
H 1.8739 3.0216 -1.4351
H -0.4288 2.8589 -0.8637
C -1.3030 0.6628 2.0401
C -1.9840 -0.4268 1.2810
O -1.5183 -1.5289 1.0955
H -1.9461 0.9811 2.8616
H -1.1681 1.5242 1.3843
H -0.3427 0.3286 2.4212
H -2.9803 -0.1852 0.8758

10
C=C=CCl and C#N, binding energy 4.0 kcal/mol
C 0.8704 -1.4356 -0.0367
C -0.3419 -0.9549 0.0279
C -1.5445 -0.4597 0.1064
Cl -2.1816 0.5999 -1.1209
H 1.0658 -2.3859 -0.5139
H 1.7012 -0.8845 0.3841
H -2.2270 -0.6488 0.9187
C 0.8608 2.0669 0.0666
N 1.8902 1.9563 0.5751
H -0.0935 2.1464 -0.4073

17
C=NC[S@@](C)=O and C#C, binding energy 5.0 kcal/mol
C 0.9119 -0.9645 1.0093
N 1.5386 -0.0439 0.3941
C 1.2506 1.2933 0.8276
S -0.1648 1.9725 -0.1095
C 0.4879 1.6912 -1.7558
O -1.2787 1.0075 0.0765
H 0.2486 -0.7736 1.8545
H 1.0382 -1.9901 0.6847
H 2.0939 1.9601 0.6527
H 0.9247 1.3648 1.8703
H 0.6854 0.6309 -1.8814
H 1.3973 2.2764 -1.8815
H -0.2769 2.0321 -2.4484
C -2.3067 -3.2090 0.2336
C -2.1250 -2.0232 0.1191
H -2.4787 -4.2519 0.3306
H -1.9462 -0.9727 0.0236